# Deprotonation enthalpies, computed (isolated molecules, 298.15 K, machine-learned potential, ±0.5 kcal/mol)

## O=Cc1ccc(O)nc1

ion formed,atom,deprotonation enthalpy (kcal/mol)
O=Cc1ccc([O-])nc1,O,332.0

## CC(C)c1nnn[nH]1

ion formed,atom,deprotonation enthalpy (kcal/mol)
CC(C)c1nnn[n-]1,N,331.5

## OCCCO

ion formed,atom,deprotonation enthalpy (kcal/mol)
[O-]CCCO,O,361.4